## Conformers of C#C[C@H]1[C@H]2CO[C@@H]2CN[C@H]1N (calculated, isolated molecules, atoms numbered as in the SMILES, hydrogens last, ±0.4 kJ/mol)

| conformer | shape | energy above the lowest (kJ/mol) |
| --- | --- | --- |
| 1 | N9-C10-N11-H22 72°; C2 on C3 axial; C5 on C4 equatorial; O6 on C7 equatorial; N11 on C10 equatorial | 0.0 |
| 2 | N9-C10-N11-H22 -172°; C2 on C3 axial; C5 on C4 equatorial; O6 on C7 equatorial; N11 on C10 equatorial | 6.2 |
| 3 | N9-C10-N11-H22 -63°; C2 on C3 axial; C5 on C4 equatorial; O6 on C7 equatorial; N11 on C10 equatorial | 8.0 |
| 4 | N9-C10-N11-H22 -153°; C2 on C3 axial; C5 on C4 equatorial; O6 on C7 equatorial; N11 on C10 equatorial | 15.6 |
| 5 | N9-C10-N11-H22 -62° | 26.1 |